Conformers, computed (gas phase, atoms numbered as in the SMILES, hydrogens last, ±0.1 kcal/mol):

O=C(Cc1ccsc1)c1cccnc1

conformer: shape, energy above the lowest (kcal/mol)
1: O1-C2-C3-C4 -101°; C2-C3-C4-C5 54°; O1-C2-C9-C10 1°, 0.00
2: O1-C2-C3-C4 99°; C2-C3-C4-C5 -52°; O1-C2-C9-C10 4°, 0.00
3: O1-C2-C3-C4 -101°; C2-C3-C4-C5 49°; O1-C2-C9-C10 175°, 0.65
4: O1-C2-C3-C4 -102°; C2-C3-C4-C5 -140°; O1-C2-C9-C10 172°, 0.81
5: O1-C2-C3-C4 3°; C2-C3-C4-C5 -64°; O1-C2-C9-C10 -2°, 0.97

O=C(Cc1ccsc1)c1ccnc2ccccc12

1: O1-C2-C3-C4 -102°; C2-C3-C4-C5 76°; O1-C2-C9-C10 -132°, 0.00
2: O1-C2-C3-C4 -117°; C2-C3-C4-C5 54°; O1-C2-C9-C10 -142°, 0.10
3: O1-C2-C3-C4 -108°; C2-C3-C4-C5 -88°; O1-C2-C9-C10 -129°, 0.16
4: O1-C2-C3-C4 -106°; C2-C3-C4-C5 -83°; O1-C2-C9-C10 -127°, 0.17
5: O1-C2-C3-C4 105°; C2-C3-C4-C5 -67°; O1-C2-C9-C10 -74°, 1.02

O=C(Cc1ccsn1)c1cccnc1

1: O1-C2-C3-C4 100°; C2-C3-C4-C5 -60°; O1-C2-C9-C10 3°, 0.00
2: O1-C2-C3-C4 -100°; C2-C3-C4-C5 64°; O1-C2-C9-C10 172°, 0.07
3: O1-C2-C3-C4 119°; C2-C3-C4-C5 149°; O1-C2-C9-C10 -8°, 1.49

O=C(Cc1cn[nH]n1)[C@H]1C[C@H]2CCCC[C@H]2CN1

1: O1-C2-C3-C4 -122°; C2-C3-C4-C5 71°; O1-C2-C9-C10 -127°, 0.00
2: O1-C2-C3-C4 -72°; C2-C3-C4-C5 -78°; O1-C2-C9-C10 2°, 1.04
3: O1-C2-C3-C4 -110°; C2-C3-C4-C5 63°; O1-C2-C9-C10 -91°, 1.34
4: O1-C2-C3-C4 80°; C2-C3-C4-C5 -112°; O1-C2-C9-C10 88°; hydrogen bond N18-H···N8 2.26 Å, 1.38
5: O1-C2-C3-C4 -132°; C2-C3-C4-C5 -123°; O1-C2-C9-C10 -130°, 1.47

O=C(Cc1cn[nH]n1)[C@H]1C[C@@H]2CCCC[C@@H]2CN1

1: O1-C2-C3-C4 112°; C2-C3-C4-C5 -81°; O1-C2-C9-C10 -43°; C2 on C9 equatorial; C12 on C11 axial; C15 on C16 equatorial; C10 on C11 equatorial; C17 on C16 axial, 0.00
2: O1-C2-C3-C4 -121°; C2-C3-C4-C5 75°; O1-C2-C9-C10 -134°, 4.30
3: O1-C2-C3-C4 112°; C2-C3-C4-C5 -86°; O1-C2-C9-C10 29°; hydrogen bond N18-H···N8 2.27 Å, 4.74
4: O1-C2-C3-C4 -132°; C2-C3-C4-C5 -135°; O1-C2-C9-C10 -135°, 4.98
5: O1-C2-C3-C4 -109°; C2-C3-C4-C5 57°; O1-C2-C9-C10 -91°, 5.02

O=C(Cc1cn[nH]n1)[C@H]1CC[C@H]2[C@H](CS[C@H]2C(F)(F)F)C1

1: O1-C2-C3-C4 -125°; C2-C3-C4-C5 86°; O1-C2-C9-C10 -48°; S15-C16-C17-F18 -65°; C2 on C9 equatorial; C16 on C12 equatorial; C14 on C13 axial, 0.00
2: O1-C2-C3-C4 136°; C2-C3-C4-C5 -83°; O1-C2-C9-C10 -8°; S15-C16-C17-F18 178°; C2 on C9 equatorial; C16 on C12 equatorial; C14 on C13 axial, 0.10
3: O1-C2-C3-C4 127°; C2-C3-C4-C5 -87°; O1-C2-C9-C10 -77°; S15-C16-C17-F18 57°; C2 on C9 equatorial; C16 on C12 equatorial; C14 on C13 axial, 0.12
4: O1-C2-C3-C4 115°; C2-C3-C4-C5 -79°; O1-C2-C9-C10 -50°; S15-C16-C17-F18 178°; C2 on C9 equatorial; C16 on C12 equatorial; C14 on C13 axial, 0.45
5: O1-C2-C3-C4 69°; C2-C3-C4-C5 -63°; O1-C2-C9-C10 -114°; S15-C16-C17-F18 178°; C2 on C9 equatorial; C16 on C12 equatorial; C14 on C13 axial, 0.63